Electron affinities of radicals (calculated, isolated molecules, 298.15 K, from a machine-learned potential, ±0.019 eV)

{"radical": "[O]Cc1ccsn1", "anion": "[O-]Cc1ccsn1", "electron_affinity_ev": 2.262}
{"radical": "O=C(F)[CH]C(F)(F)F", "anion": "O=C(F)[CH-]C(F)(F)F", "electron_affinity_ev": 3.224}
{"radical": "O=C(O)[CH]C=CO", "anion": "O=C(O)[CH-]C=CO", "electron_affinity_ev": 1.716}
{"radical": "[O]C=CCC(=O)O", "anion": "O=C(O)CC=C[O-]", "electron_affinity_ev": 2.899}